Molecules relaxed and distorted: calculated positions (pm); atoms in the order of the SMILES, hydrogens last

FC/C=C/[C@@H]1C[C@@H]1S:

1074 zJ higher:
Positions:
F1 -161.3 336.0 -21.1
C2 -92.8 244.5 77.3
C3 -99.7 110.5 56.0
C4 -11.2 36.8 43.5
C5 -15.2 -101.1 0.6
C6 81.7 -195.8 46.5
C7 65.1 -197.4 -105.7
S8 213.1 -80.7 -180.4
H9 -121.4 281.0 194.9
H10 1.0 266.0 78.3
H11 -200.5 77.4 65.2
H12 85.3 86.8 36.4
H13 -105.1 -138.4 0.6
H14 52.8 -310.5 107.2
H15 157.7 -165.4 82.3
H16 25.4 -278.8 -144.2
H17 110.9 -7.5 -268.9

Relaxed:
Positions:
F1 -159.5 336.0 -13.7
C2 -89.9 261.0 81.0
C3 -107.3 115.9 53.8
C4 -4.7 34.8 27.1
C5 -18.7 -109.5 2.7
C6 90.5 -204.3 45.7
C7 67.2 -180.3 -100.5
S8 195.3 -95.8 -190.4
H9 -130.1 288.9 178.4
H10 15.0 289.6 75.5
H11 -208.5 77.1 57.5
H12 95.7 75.7 22.6
H13 -119.8 -147.2 9.2
H14 62.3 -300.1 86.6
H15 178.8 -159.4 89.0
H16 18.3 -259.6 -155.1
H17 115.4 -22.9 -269.3

NC[C@@H]1C[C@H]1c1ccc([N+](=O)[O-])cc1:

Relaxed:
Positions:
N1 8.0 340.1 -170.1
C2 -47.8 229.7 -247.3
C3 -17.6 91.8 -194.4
C4 -113.3 -20.2 -218.2
C5 -100.1 38.6 -79.5
C6 -36.5 -37.9 30.0
C7 66.2 -129.9 6.1
C8 126.0 -199.0 110.3
C9 82.0 -175.5 239.6
N10 145.4 -247.6 350.4
O11 105.2 -224.5 463.4
O12 234.8 -326.4 323.0
C13 -19.7 -85.7 267.2
C14 -78.3 -17.5 161.6
H15 -19.5 331.9 -73.1
H16 109.1 336.4 -171.7
H17 -11.3 238.5 -349.8
H18 -156.2 242.6 -251.8
H19 87.6 65.6 -190.9
H20 -74.5 -119.8 -233.6
H21 -204.2 2.3 -272.2
H22 -181.7 102.2 -47.7
H23 100.4 -148.1 -94.9
H24 205.3 -270.0 92.9
H25 -51.2 -70.4 369.2
H26 -157.9 53.0 181.7

1644 zJ higher:
Positions:
N1 5.6 326.0 -167.0
C2 -33.2 219.9 -245.8
C3 -11.0 75.7 -198.0
C4 -112.2 -25.2 -217.6
C5 -100.9 36.5 -55.1
C6 -35.9 -41.8 22.4
C7 67.6 -121.3 24.1
C8 134.6 -201.9 101.0
C9 82.0 -188.2 226.8
N10 149.8 -256.1 343.2
O11 110.3 -222.2 445.2
O12 236.0 -340.9 322.0
C13 -14.7 -85.2 248.2
C14 -74.0 -28.6 164.5
H15 -33.2 342.4 -64.4
H16 101.0 340.8 -172.2
H17 -6.5 238.4 -359.4
H18 -149.7 236.2 -227.5
H19 77.8 66.6 -187.5
H20 -73.2 -105.2 -226.9
H21 -199.0 -0.8 -263.2
H22 -181.6 120.6 -50.5
H23 92.0 -149.6 -96.4
H24 196.7 -276.2 96.4
H25 -54.8 -60.7 368.9
H26 -172.5 49.3 167.1

C=C/C=C/C=C\S(C)(=O)=O:

Relaxed:
Positions:
C1 -309.0 25.1 291.1
C2 -200.4 50.9 217.0
C3 -177.1 -8.8 87.3
C4 -67.6 15.7 12.6
C5 -50.1 -47.2 -116.4
C6 54.2 -37.1 -200.7
S7 199.1 58.4 -174.1
C8 303.5 -50.6 -82.0
O9 259.1 78.8 -302.6
O10 169.5 170.4 -89.6
H11 -323.8 71.4 387.5
H12 -385.3 -43.1 256.0
H13 -124.9 119.6 253.7
H14 -253.1 -76.7 49.9
H15 8.1 84.4 47.6
H16 -131.7 -111.0 -148.7
H17 56.0 -89.8 -295.1
H18 255.7 -73.6 12.8
H19 321.3 -140.5 -140.3
H20 396.5 3.5 -66.2

1539 zJ higher:
Positions:
C1 -310.2 31.5 299.0
C2 -196.5 38.5 208.6
C3 -189.8 -22.2 82.0
C4 -65.3 23.0 4.1
C5 -60.2 -45.0 -106.1
C6 68.9 -45.3 -203.3
S7 194.3 74.3 -180.4
C8 313.4 -54.6 -63.3
O9 251.7 84.7 -293.1
O10 182.4 175.4 -90.1
H11 -325.5 69.1 407.0
H12 -386.7 -44.7 245.4
H13 -138.9 116.4 259.5
H14 -245.6 -67.3 52.6
H15 -0.2 86.2 47.3
H16 -127.8 -110.2 -155.4
H17 57.3 -103.7 -292.6
H18 252.9 -65.3 28.9
H19 326.1 -144.8 -134.7
H20 402.6 -2.2 -51.2

O=C(/C=C\B(O)O)OCOC(F)(F)F:

206 zJ higher:
Positions:
O1 -20.2 101.1 -61.0
C2 35.3 20.2 -9.5
C3 104.2 -98.3 -74.0
C4 107.3 -123.6 -200.7
B5 55.8 -40.0 -325.2
O6 -12.6 68.3 -330.3
O7 96.9 -98.2 -445.2
O8 63.1 15.5 123.3
C9 2.7 113.2 202.2
O10 -135.6 85.7 219.0
C11 -160.2 6.1 327.6
F12 -107.8 -106.6 329.3
F13 -294.0 -5.3 341.4
F14 -129.0 79.2 437.7
H15 147.2 -173.6 -4.1
H16 160.3 -217.5 -237.9
H17 -27.1 101.3 -239.3
H18 59.5 -52.6 -521.3
H19 4.4 212.3 144.6
H20 53.0 120.2 292.4

Relaxed:
Positions:
O1 -22.6 103.4 -60.6
C2 39.3 13.9 -7.9
C3 103.3 -102.6 -71.7
C4 110.6 -125.7 -203.9
B5 59.1 -44.0 -329.0
O6 -13.3 69.6 -326.6
O7 94.4 -99.2 -448.7
O8 59.3 9.6 126.1
C9 -0.4 113.8 200.0
O10 -137.2 87.2 223.1
C11 -164.5 14.8 333.6
F12 -102.6 -103.2 334.3
F13 -294.5 -5.2 337.9
F14 -127.5 78.5 445.1
H15 147.1 -172.0 -1.3
H16 162.5 -217.3 -230.1
H17 -31.0 98.8 -235.8
H18 61.3 -47.1 -522.1
H19 2.4 206.6 144.2
H20 54.5 119.7 293.3